# Enthalpies of homolysis of C#CCC1C=CNC=C1 (computed, isolated molecules, 298.15 K, machine-learned potential, ±2 kJ/mol)

| bond | radicals formed | enthalpy of homolysis (kJ/mol) |
| --- | --- | --- |
| C-C | [C]#C + [CH2]C1C=CNC=C1 | 529 |
| C-C | C#C[CH2] + [CH]1C=CNC=C1 | 214 |
| C-H | [C]#CCC1C=CNC=C1 + hydrogen atom ([H]) | 556 |
| C-H | C#C[CH]C1C=CNC=C1 + hydrogen atom ([H]) | 375 |
| C-H | C#CC[C]1C=CNC=C1 + hydrogen atom ([H]) | 306 |
| C-H | C#CCC1[C]=CNC=C1 + hydrogen atom ([H]) | 474 |
| C-H | C#CCC1C=[C]NC=C1 + hydrogen atom ([H]) | 471 |
| N-H | C#CCC1C=C[N]C=C1 + hydrogen atom ([H]) | 343 |